Calculated conformers (isolated molecules, atoms numbered as in the SMILES, hydrogens last, ±0.004 eV)

CN(c1c[nH]nn1)[C@H]1CNC[C@H]2[C@@H]1O[C@@H](S(N)(=O)=O)S[C@H]2F

| conformer | shape | energy above the lowest (eV) |
| --- | --- | --- |
| 1 | C1-N2-C3-C4 -14°; C1-N2-C8-C9 12°; O14-C15-S16-N17 -64°; C15-S16-N17-H37 106°; N2 on C8 axial; C21 on C12 equatorial; O14 on C13 axial; C11 on C12 axial; C8 on C13 equatorial; S16 on C15 equatorial; F22 on C21 equatorial | 0.000 |
| 2 | C1-N2-C3-C4 -7°; C1-N2-C8-C9 145°; O14-C15-S16-N17 61°; C15-S16-N17-H37 -64° | 0.008 |
| 3 | C1-N2-C3-C4 -16°; C1-N2-C8-C9 -74°; O14-C15-S16-N17 51°; C15-S16-N17-H37 -63° | 0.066 |
| 4 | C1-N2-C3-C4 -6°; C1-N2-C8-C9 140°; O14-C15-S16-N17 168°; C15-S16-N17-H37 -110° | 0.079 |
| 5 | C1-N2-C3-C4 -25°; C1-N2-C8-C9 27°; O14-C15-S16-N17 62°; C15-S16-N17-H37 61° | 0.080 |

CN(c1c[nH]nn1)[C@H]1CNC[C@@H]2[C@H]1O[C@H](S(N)(=O)=O)S[C@H]2F

| conformer | shape | energy above the lowest (eV) |
| --- | --- | --- |
| 1 | C1-N2-C3-C4 14°; C1-N2-C8-C9 -53°; O14-C15-S16-N17 66°; C15-S16-N17-H37 -115°; N2 on C8 equatorial; C21 on C12 equatorial; O14 on C13 axial; C11 on C12 axial; C8 on C13 equatorial; S16 on C15 equatorial; F22 on C21 axial | 0.000 |
| 2 | C1-N2-C3-C4 -164°; C1-N2-C8-C9 -52°; O14-C15-S16-N17 -51°; C15-S16-N17-H37 65°; N2 on C8 equatorial; C21 on C12 equatorial; O14 on C13 axial; C11 on C12 axial; C8 on C13 equatorial; S16 on C15 equatorial; F22 on C21 axial | 0.032 |
| 3 | C1-N2-C3-C4 0°; C1-N2-C8-C9 -41°; O14-C15-S16-N17 67°; C15-S16-N17-H37 -113°; N2 on C8 equatorial; C21 on C12 equatorial; O14 on C13 axial; C11 on C12 axial; C8 on C13 equatorial; S16 on C15 equatorial; F22 on C21 axial | 0.057 |
| 4 | C1-N2-C3-C4 -5°; C1-N2-C8-C9 158°; O14-C15-S16-N17 56°; C15-S16-N17-H37 -97°; N2 on C8 equatorial; C21 on C12 equatorial; O14 on C13 axial; C11 on C12 axial; C8 on C13 equatorial; S16 on C15 equatorial; F22 on C21 axial; hydrogen bond N17-H···N6 2.29 Å | 0.076 |
| 5 | C1-N2-C3-C4 12°; C1-N2-C8-C9 -51°; O14-C15-S16-N17 -68°; C15-S16-N17-H37 121° | 0.171 |

CN(c1cc(C#N)c(CCO)cc1[Si](C)(C)C)[C@H](Cl)C=O

| conformer | shape | energy above the lowest (eV) |
| --- | --- | --- |
| 1 | C1-N2-C3-C4 -60°; C5-C8-C9-C10 -83°; C8-C9-C10-O11 -63°; C9-C10-O11-H30 174°; C12-C13-Si14-C15 -115° | 0.000 |
| 2 | C1-N2-C3-C4 -62°; C5-C8-C9-C10 -82°; C8-C9-C10-O11 -62°; C9-C10-O11-H30 -73°; C12-C13-Si14-C15 -114° | 0.035 |
| 3 | C1-N2-C3-C4 67°; C5-C8-C9-C10 -84°; C8-C9-C10-O11 -64°; C9-C10-O11-H30 175°; C12-C13-Si14-C15 120° | 0.069 |
| 4 | C1-N2-C3-C4 68°; C5-C8-C9-C10 178°; C8-C9-C10-O11 65°; C9-C10-O11-H30 66°; C12-C13-Si14-C15 -116° | 0.131 |
| 5 | C1-N2-C3-C4 67°; C5-C8-C9-C10 -100°; C8-C9-C10-O11 60°; C9-C10-O11-H30 177°; C12-C13-Si14-C15 -117° | 0.136 |

CN(c1cc(C(C)(C)C)[nH]c1Cl)S(=O)(=O)[C@H]1CCNC1

| conformer | shape | energy above the lowest (eV) |
| --- | --- | --- |
| 1 | C1-N2-C3-C4 -78°; C4-C5-C6-C7 3°; C1-N2-S13-O14 -36°; N2-S13-C16-C17 67° | 0.000 |
| 2 | C1-N2-C3-C4 119°; C4-C5-C6-C7 -3°; C1-N2-S13-O14 -160°; N2-S13-C16-C17 178° | 0.004 |
| 3 | C1-N2-C3-C4 65°; C4-C5-C6-C7 -125°; C1-N2-S13-O14 -86°; N2-S13-C16-C17 82° | 0.018 |
| 4 | C1-N2-C3-C4 -111°; C4-C5-C6-C7 113°; C1-N2-S13-O14 -112°; N2-S13-C16-C17 -175° | 0.061 |
| 5 | C1-N2-C3-C4 113°; C4-C5-C6-C7 -116°; C1-N2-S13-O14 -27°; N2-S13-C16-C17 65° | 0.067 |

CN(c1cc(C(C)(C)C)ncn1)[C@H]1OCC[C@@H]2CCC[C@H]21

| conformer | shape | energy above the lowest (eV) |
| --- | --- | --- |
| 1 | C1-N2-C3-C4 174°; C4-C5-C6-C7 3°; C1-N2-C13-O14 -105°; N2 on C13 axial; C18 on C17 equatorial; C20 on C21 equatorial | 0.000 |
| 2 | C1-N2-C3-C4 8°; C4-C5-C6-C7 -121°; C1-N2-C13-O14 -43° | 0.033 |
| 3 | C1-N2-C3-C4 8°; C4-C5-C6-C7 124°; C1-N2-C13-O14 -44° | 0.033 |
| 4 | C1-N2-C3-C4 -169°; C4-C5-C6-C7 2°; C1-N2-C13-O14 -44° | 0.087 |
| 5 | C1-N2-C3-C4 7°; C4-C5-C6-C7 -65°; C1-N2-C13-O14 -44° | 0.092 |

CN(c1cc(C(C)(C)C)ncn1)[C@H]1OCC[C@@H]2CCC[C@@H]21

| conformer | shape | energy above the lowest (eV) |
| --- | --- | --- |
| 1 | C1-N2-C3-C4 162°; C4-C5-C6-C7 2°; C1-N2-C13-O14 -88°; N2 on C13 equatorial; C18 on C17 axial; C20 on C21 equatorial | 0.000 |
| 2 | C1-N2-C3-C4 -170°; C4-C5-C6-C7 118°; C1-N2-C13-O14 118°; N2 on C13 equatorial; C18 on C17 axial; C20 on C21 equatorial | 0.082 |
| 3 | C1-N2-C3-C4 -1°; C4-C5-C6-C7 0°; C1-N2-C13-O14 -50° | 0.095 |
| 4 | C1-N2-C3-C4 -4°; C4-C5-C6-C7 72°; C1-N2-C13-O14 -50° | 0.147 |
| 5 | C1-N2-C3-C4 -2°; C4-C5-C6-C7 -59°; C1-N2-C13-O14 -52° | 0.148 |